## Conformers, calculated (gas phase, atoms numbered as in the SMILES, hydrogens last, from a machine-learned potential, ±0.1 kcal/mol)

### CSC/C(O)=C/CO

conformer,shape,relative energy (kcal/mol)
1,C1-S2-C3-C4 -82°; S2-C3-C4-O5 69°; C3-C4-O5-H14 -168°; C4-C6-C7-O8 -39°; C6-C7-O8-H18 -62°; hydrogen bond O5-H···O8 1.89 Å,0.00
2,C1-S2-C3-C4 61°; S2-C3-C4-O5 49°; C3-C4-O5-H14 -21°; C4-C6-C7-O8 -51°; C6-C7-O8-H18 57°,0.05
3,C1-S2-C3-C4 -61°; S2-C3-C4-O5 -48°; C3-C4-O5-H14 21°; C4-C6-C7-O8 124°; C6-C7-O8-H18 -59°,0.30
4,C1-S2-C3-C4 -61°; S2-C3-C4-O5 -48°; C3-C4-O5-H14 20°; C4-C6-C7-O8 -114°; C6-C7-O8-H18 59°,0.31
5,C1-S2-C3-C4 68°; S2-C3-C4-O5 72°; C3-C4-O5-H14 -168°; C4-C6-C7-O8 -31°; C6-C7-O8-H18 171°; hydrogen bond O5-H···O8 1.84 Å,0.88

### CSC/C(O)=C\CO

conformer,shape,relative energy (kcal/mol)
1,C1-S2-C3-C4 -61°; S2-C3-C4-O5 -47°; C3-C4-O5-H14 20°; C4-C6-C7-O8 -118°; C6-C7-O8-H18 45°,0.00
2,C1-S2-C3-C4 62°; S2-C3-C4-O5 50°; C3-C4-O5-H14 -22°; C4-C6-C7-O8 -110°; C6-C7-O8-H18 46°,0.10
3,C1-S2-C3-C4 56°; S2-C3-C4-O5 -105°; C3-C4-O5-H14 179°; C4-C6-C7-O8 -92°; C6-C7-O8-H18 64°,0.34
4,C1-S2-C3-C4 -178°; S2-C3-C4-O5 -100°; C3-C4-O5-H14 175°; C4-C6-C7-O8 -95°; C6-C7-O8-H18 64°,1.67
5,C1-S2-C3-C4 65°; S2-C3-C4-O5 -92°; C3-C4-O5-H14 178°; C4-C6-C7-O8 119°; C6-C7-O8-H18 -51°,2.27

### CC(=O)N/C=N/OC(=O)CCc1ccccc1

conformer,shape,relative energy (kcal/mol)
1,C1-C2-N4-C5 180°; C2-N4-C5-N6 -178°; C5-N6-O7-C8 -126°; N6-O7-C8-O9 -1°; O7-C8-C10-C11 -103°,0.00
2,C1-C2-N4-C5 -176°; C2-N4-C5-N6 171°; C5-N6-O7-C8 148°; N6-O7-C8-O9 179°; O7-C8-C10-C11 -96°,1.07
3,C1-C2-N4-C5 -178°; C2-N4-C5-N6 179°; C5-N6-O7-C8 171°; N6-O7-C8-O9 -4°; O7-C8-C10-C11 173°,1.20
4,C1-C2-N4-C5 11°; C2-N4-C5-N6 168°; C5-N6-O7-C8 148°; N6-O7-C8-O9 -179°; O7-C8-C10-C11 -97°,1.71
5,C1-C2-N4-C5 179°; C2-N4-C5-N6 -180°; C5-N6-O7-C8 -179°; N6-O7-C8-O9 178°; O7-C8-C10-C11 -171°,2.11